**Computed conformers (gas phase, atoms numbered as in the SMILES, hydrogens last, ±0.1 kcal/mol)**

N[C@@H](F)C(=O)OCC1CC1:

conformer  shape                                                                                        ΔE (kcal/mol)
1          H11-N1-C2-F3 -68°; N1-C2-C4-O5 -36°; C2-C4-O6-C7 176°; C4-O6-C7-C8 -77°; O6-C7-C8-C9 -75°    0.00
2          H11-N1-C2-F3 58°; N1-C2-C4-O5 -33°; C2-C4-O6-C7 177°; C4-O6-C7-C8 179°; O6-C7-C8-C9 -81°     0.16
3          H11-N1-C2-F3 -62°; N1-C2-C4-O5 133°; C2-C4-O6-C7 -177°; C4-O6-C7-C8 78°; O6-C7-C8-C9 76°     0.71
4          H11-N1-C2-F3 -60°; N1-C2-C4-O5 129°; C2-C4-O6-C7 -179°; C4-O6-C7-C8 -180°; O6-C7-C8-C9 -35°  1.75

NC(=O)c1c(NO)cc(Br)c2nccc(F)c12:

conformer  shape                                                                                                      ΔE (kcal/mol)
1          H18-N1-C2-O3 -12°; N1-C2-C4-C5 117°; C4-C5-N6-O7 162°; C5-N6-O7-H21 124°; hydrogen bond N6-H···O3 2.10 Å   0.00
2          H18-N1-C2-O3 176°; N1-C2-C4-C5 -127°; C4-C5-N6-O7 140°; C5-N6-O7-H21 126°; hydrogen bond N6-H···O3 1.96 Å  0.95
3          H18-N1-C2-O3 3°; N1-C2-C4-C5 -110°; C4-C5-N6-O7 -78°; C5-N6-O7-H21 84°; hydrogen bond O7-H···O3 1.90 Å     2.20
4          H18-N1-C2-O3 -11°; N1-C2-C4-C5 118°; C4-C5-N6-O7 161°; C5-N6-O7-H21 -67°; hydrogen bond N6-H···O3 2.07 Å   2.37
5          H18-N1-C2-O3 174°; N1-C2-C4-C5 104°; C4-C5-N6-O7 10°; C5-N6-O7-H21 50°; hydrogen bond O7-H···O3 2.02 Å     4.40

OCc1cc(/C=N\c2cnc[nH]2)c2cncnc2c1:

conformer  shape                                                                    ΔE (kcal/mol)
1          H20-O1-C2-C3 63°; O1-C2-C3-C4 51°; C4-C5-C6-N7 116°; C6-N7-C8-C9 -16°    0.00
2          H20-O1-C2-C3 -59°; O1-C2-C3-C4 -44°; C4-C5-C6-N7 71°; C6-N7-C8-C9 15°    0.37
3          H20-O1-C2-C3 -68°; O1-C2-C3-C4 171°; C4-C5-C6-N7 -113°; C6-N7-C8-C9 16°  0.38
4          H20-O1-C2-C3 -172°; O1-C2-C3-C4 43°; C4-C5-C6-N7 112°; C6-N7-C8-C9 -17°  0.73
5          H20-O1-C2-C3 -178°; O1-C2-C3-C4 19°; C4-C5-C6-N7 -119°; C6-N7-C8-C9 21°  0.92

C=C(C)NC(=O)NC1CCC1:

conformer  shape                                                                     ΔE (kcal/mol)
1          C1-C2-N4-C5 -24°; C2-N4-C5-O6 172°; N4-C5-N7-C8 -169°; C5-N7-C8-C9 -170°  0.00
2          C1-C2-N4-C5 25°; C2-N4-C5-O6 -173°; N4-C5-N7-C8 171°; C5-N7-C8-C9 81°     0.73
3          C1-C2-N4-C5 5°; C2-N4-C5-O6 0°; N4-C5-N7-C8 172°; C5-N7-C8-C9 -172°       1.52
4          C1-C2-N4-C5 3°; C2-N4-C5-O6 0°; N4-C5-N7-C8 -6°; C5-N7-C8-C9 -176°        1.57
5          C1-C2-N4-C5 3°; C2-N4-C5-O6 0°; N4-C5-N7-C8 176°; C5-N7-C8-C9 58°         1.72